## Bond dissociation enthalpy by substituent, calculated (gas phase, 298.15 K, machine-learned potential, ±2 kJ/mol)

| substituent | molecule | product | bond dissociation enthalpy (kJ/mol) |
| --- | --- | --- | --- |
| tert-butyl | C#CCSCC(C)(C)C | C#C[CH2] + CC(C)(C)C[S] | 253 |
| isopropyl | C#CCSCC(C)C | C#C[CH2] + CC(C)C[S] | 257 |
| acetyl | C#CCSCC(C)=O | C#C[CH2] + CC(=O)C[S] | 264 |
| methoxycarbonyl | C#CCSCC(=O)OC | C#C[CH2] + COC(=O)C[S] | 264 |
| carboxy | C#CCSCC(=O)O | C#C[CH2] + O=C(O)C[S] | 265 |
| phenyl | C#CCSCc1ccccc1 | C#C[CH2] + [S]Cc1ccccc1 | 268 |
| cyano | C#CCSCC#N | C#C[CH2] + N#CC[S] | 269 |
| methylsulfonyl | C#CCSCS(C)(=O)=O | C#C[CH2] + CS(=O)(=O)C[S] | 271 |

| substituent | molecule | product | bond dissociation enthalpy (kJ/mol) |
| --- | --- | --- | --- |
| cyclopropyl | Cc1cccc(C2CC2)c1 | Cc1c[c]cc(C2CC2)c1 + [H] | 470 |
| benzyl | Cc1cccc(Cc2ccccc2)c1 | Cc1c[c]cc(Cc2ccccc2)c1 + [H] | 470 |
| 4-aminophenyl | Cc1cccc(-c2ccc(N)cc2)c1 | Cc1c[c]cc(-c2ccc(N)cc2)c1 + [H] | 470 |
| mercapto | Cc1cccc(S)c1 | Cc1c[c]cc(S)c1 + [H] | 470 |
| carboxymethyl | Cc1cccc(CC(=O)O)c1 | Cc1c[c]cc(CC(=O)O)c1 + [H] | 471 |
| fluoromethyl | Cc1cccc(CF)c1 | Cc1c[c]cc(CF)c1 + [H] | 471 |
| difluoromethyl | Cc1cccc(C(F)F)c1 | Cc1c[c]cc(C(F)F)c1 + [H] | 472 |
| trifluoromethoxy | Cc1cccc(OC(F)(F)F)c1 | Cc1c[c]cc(OC(F)(F)F)c1 + [H] | 472 |

| substituent | molecule | product | bond dissociation enthalpy (kJ/mol) |
| --- | --- | --- | --- |
| carboxy | O=C(O)c1cccnc1C1CC1 | O=C(O)c1cc[c]nc1C1CC1 + [H] | 446 |
| tert-butyl | CC(C)(C)c1cccnc1C1CC1 | CC(C)(C)c1cc[c]nc1C1CC1 + [H] | 447 |
| carbamoyl | NC(=O)c1cccnc1C1CC1 | NC(=O)c1cc[c]nc1C1CC1 + [H] | 447 |
| ethyl | CCc1cccnc1C1CC1 | CCc1cc[c]nc1C1CC1 + [H] | 448 |
| cyclopropyl | c1cnc(C2CC2)c(C2CC2)c1 | [c]1ccc(C2CC2)c(C2CC2)n1 + [H] | 448 |
| ethynyl | C#Cc1cccnc1C1CC1 | C#Cc1cc[c]nc1C1CC1 + [H] | 448 |
| bromo | Brc1cccnc1C1CC1 | Brc1cc[c]nc1C1CC1 + [H] | 450 |
| acetamido | CC(=O)Nc1cccnc1C1CC1 | CC(=O)Nc1cc[c]nc1C1CC1 + [H] | 452 |